A relaxed molecule: calculated positions (Å); atoms in the order of the SMILES, hydrogens last

atom x y z
C1 -1.614 -3.899 1.210
C2 -1.624 -3.162 0.253
C3 -1.637 -2.268 -0.887
C4 -0.513 -2.288 -1.893
C5 -0.516 -1.278 -1.078
C6 0.009 -0.057 -0.528
C7 -0.600 0.521 0.587
C8 -0.109 1.694 1.135
C9 1.006 2.323 0.577
N10 1.466 3.533 1.087
C11 1.617 1.748 -0.543
C12 1.127 0.573 -1.084
H13 -1.602 -4.551 2.047
H14 -2.634 -1.996 -1.222
H15 -0.075 -2.859 -2.689
H16 -1.461 0.034 1.026
H17 -0.592 2.133 2.000
H18 1.235 3.702 2.050
H19 2.432 3.734 0.892
H20 2.478 2.231 -0.987
H21 1.609 0.135 -1.948

Bonds of each atom but hydrogen, with their lengths:
C1: C2 1.208, H13 1.061
C2: C1 1.208, C3 1.449
C3: C2 1.449, C4 1.509, C5 1.508, H14 1.086
C4: C3 1.509, C5 1.298, H15 1.073
C5: C3 1.508, C4 1.298, C6 1.438
C6: C5 1.438, C7 1.396, C12 1.399
C7: C6 1.396, C8 1.385, H16 1.082
C8: C7 1.385, C9 1.397, H17 1.084
C9: C8 1.397, N10 1.391, C11 1.399
N10: C9 1.391, H18 1.005, H19 1.006
C11: C9 1.399, C12 1.383, H20 1.082
C12: C6 1.399, C11 1.383, H21 1.082

Double bond: C4=C5
Triple bond: C1#C2
Aromatic bonds: C6:C7, C6:C12, C7:C8, C8:C9, C9:C11, C11:C12

SMILES: C#C[C@@H]1C=C1c1ccc(N)cc1